## Calculated bond strengths of C=CCOC (isolated molecules, 298.15 K, ±0.4 kcal/mol)

bond: radicals formed | bond dissociation enthalpy (kcal/mol)
C-C: [CH]=C (vinyl radical) + [CH2]OC | 96.6
C-O: [CH2]C=C (allyl radical) + C[O] (methoxy radical) | 70.3
C-O: C=CC[O] + [CH3] (methyl radical) | 83.9
C-H: [CH]=CCOC + [H] (hydrogen atom) | 111.3
C-H: C=[C]COC + [H] (hydrogen atom) | 109.1
C-H: C=C[CH]OC + [H] (hydrogen atom) | 80.6
C-H: [CH2]OCC=C + [H] (hydrogen atom) | 96.3